Calculated bond dissociation enthalpies (gas phase, 298.15 K, from a machine-learned potential, ±0.5 kcal/mol):

C=CN1CCN(C)CC1:

bond	radicals formed	bond dissociation enthalpy (kcal/mol)
C-H	[CH]=CN1CCN(C)CC1 + hydrogen atom ([H])	112.4
C-H	C=[C]N1CCN(C)CC1 + hydrogen atom ([H])	107.2
C-N	vinyl radical ([CH]=C) + CN1CC[N]CC1	97.2
C-H	[CH2]N1CCN(C=C)CC1 + hydrogen atom ([H])	93.2
C-H	C=CN1C[CH]N(C)CC1 + hydrogen atom ([H])	93.2
C-H	C=CN1[CH]CN(C)CC1 + hydrogen atom ([H])	92.3
C-N	C=CN1CC[N]CC1 + methyl radical ([CH3])	81.2

C=CN1CCN(C=O)CC1:

bond	radicals formed	bond dissociation enthalpy (kcal/mol)
C-H	[CH]=CN1CCN(C=O)CC1 + hydrogen atom ([H])	112.2
C-H	C=[C]N1CCN(C=O)CC1 + hydrogen atom ([H])	107.6
C-N	vinyl radical ([CH]=C) + O=CN1CC[N]CC1	97.0
C-N	C=CN1CC[N]CC1 + formyl radical ([CH]=O)	94.7
C-H	C=CN1CCN([C]=O)CC1 + hydrogen atom ([H])	94.4
C-H	C=CN1C[CH]N(C=O)CC1 + hydrogen atom ([H])	94.2
C-H	C=CN1[CH]CN(C=O)CC1 + hydrogen atom ([H])	92.8